Computed bond lengths and angles of CN(/C=C/C(N)=O)CC(N)=O (isolated molecules, atoms numbered as in the SMILES, hydrogens last)

bond: length (Å)
C1-N2: 1.453
N2-C3: 1.370
C3=C4: 1.346
C4-C5: 1.474
C5-N6: 1.366
C5=O7: 1.221
N2-C8: 1.446
C8-C9: 1.525
C9-N10: 1.354
C9=O11: 1.215

angle: value (degrees)
C1-N2-C3: 117.5
C1-N2-C8: 116.4
C3-N2-C8: 117.3
N2-C3-C4: 126.7
C3-C4-C5: 117.9
C4-C5-N6: 114.6
C4-C5-O7: 123.8
N6-C5-O7: 121.5
N2-C8-C9: 114.5
C8-C9-N10: 115.2
C8-C9-O11: 120.6
N10-C9-O11: 124.1